# Computed enthalpies of isomers of C9H9NO2 (isolated molecules, 298.15 K, from a machine-learned potential, ±0.01 eV)

isomer: enthalpy above the lowest of these (eV)
C#CC[C@H]1C(=O)NC(=O)[C@@H]1C=C: 0.000
C#CC[C@H]1C(=O)NC(=O)[C@H]1C=C: 0.067